**Tautomeric equilibria, computed (gas phase, 298.15 K, ±1.5 to 4 kJ/mol)**

| tautomer A | tautomer B | ΔH (A to B) (kJ/mol) | ΔG (A to B) (kJ/mol) | B at equilibrium (%) |
| --- | --- | --- | --- | --- |
| C#CCNC(=O)c1cccc(C=C)c1 | C#CCN=C(O)c1cccc(C=C)c1 | 52.3 | 55.2 | <1 |
| O=C(CC1CC1)NCO | OCNC(O)=CC1CC1 | 101.3 | 100.8 | <1 |
| O=C(CC1CC1)NCO | OCN=C(O)CC1CC1 | 60.6 | 60.3 | <1 |
| CC(=O)Nc1coc(N)n1 | CC(O)=Nc1coc(N)n1 | 28.5 | 32.0 | <1 |
| CC(=O)Nc1coc(N)n1 | C=C(O)Nc1coc(N)n1 | 106.8 | 107.6 | <1 |
| CC(=O)Nc1coc(N)n1 | CC(=O)Nc1coc(=N)[nH]1 | 59.2 | 58.1 | <1 |
| CC(=O)Nc1coc(N)n1 | CC(O)=Nc1coc(=N)[nH]1 | 95.6 | 96.6 | <1 |
| CSc1cnc(C(C)=O)nc1 | C=C(O)c1ncc(SC)cn1 | 17.9 | 21.8 | <1 |
| CC(C)(CC(N)=O)c1noc(N(O)CN)n1 | CC(C)(C=C(N)O)c1noc(N(O)CN)n1 | 101.8 | 100.4 | <1 |
| CC(C)(CC(N)=O)c1noc(N(O)CN)n1 | CC(C)(CC(=N)O)c1noc(N(O)CN)n1 | 53.5 | 55.6 | <1 |
| COC(=O)c1ccnc(Cc2ccccc2)c1 | COC(=O)C1=CC(=Cc2ccccc2)NC=C1 | 66.6 | 65.9 | <1 |
| C#Cc1nc2ccc(-c3ccccc3)cc2[nH]1 | C#Cc1nc2cc(-c3ccccc3)ccc2[nH]1 | 0.8 | 0.7 | 43 |
| CC(C)CC(O)=CCl | CC(C)CC(=O)CCl | -24.8 | -26.7 | >99 |
| CC(C)CC(O)=CCl | CC(C)C=C(O)CCl | 11.7 | 10.5 | 1 |
| O=C(NCOCCc1ccc(OC(F)(F)F)cc1)c1cccnc1 | OC(=NCOCCc1ccc(OC(F)(F)F)cc1)c1cccnc1 | 58.4 | 58.0 | <1 |
| NC(=O)C1CCN(C=O)C1 | NC(O)=C1CCN(C=O)C1 | 96.5 | 96.7 | <1 |
| NC(=O)C1CCN(C=O)C1 | N=C(O)C1CCN(C=O)C1 | 47.9 | 52.1 | <1 |
| CSCN=CCC=O | CSCN=CC=CO | -19.6 | -14.1 | >99 |
| CSCN=CCC=O | CSCNC=CC=O | -39.5 | -35.0 | >99 |
| O=CCNC(=O)CC1CC1 | O=CCN=C(O)CC1CC1 | 61.5 | 64.6 | <1 |
| O=CCNC(=O)CC1CC1 | O=C(CC1CC1)NC=CO | 11.7 | 16.8 | <1 |
| O=CCNC(=O)CC1CC1 | OC=CN=C(O)CC1CC1 | 62.5 | 65.5 | <1 |
| O=CCNC(=O)CC1CC1 | OC=CNC(O)=CC1CC1 | 119.9 | 123.2 | <1 |